Relaxed molecules: calculated positions (Å); atoms in the order of the SMILES, hydrogens last

Positions:
C1 -0.182 -3.259 2.674
C2 -0.016 -1.829 2.265
O3 -0.055 -0.891 3.028
C4 0.202 -1.572 0.765
O5 0.093 -2.498 -0.016
C6 0.521 -0.186 0.370
C7 0.784 0.088 -0.912
C8 1.108 1.440 -1.414
O9 1.171 2.389 -0.408
S10 -0.159 2.053 -2.645
C11 -1.616 1.793 -1.635
O12 0.116 3.520 -2.599
H13 -1.024 -3.699 2.140
H14 -0.336 -3.312 3.746
H15 0.700 -3.828 2.385
H16 0.555 0.575 1.135
H17 0.761 -0.715 -1.641
H18 2.019 1.419 -2.023
H19 1.057 3.248 -0.853
H20 -2.413 2.354 -2.116
H21 -1.428 2.173 -0.634
H22 -1.858 0.733 -1.615

Bonds of each atom but hydrogen, with their lengths:
C1: C2 1.497, H13 1.090, H14 1.084, H15 1.089
C2: C1 1.497, O3 1.210, C4 1.537
O3: C2 1.210
C4: C2 1.537, O5 1.216, C6 1.476
O5: C4 1.216
C6: C4 1.476, C7 1.337, H16 1.080
C7: C6 1.337, C8 1.478, H17 1.085
C8: C7 1.478, O9 1.384, S10 1.870, H18 1.096
O9: C8 1.384, H19 0.974
S10: C8 1.870, C11 1.792, O12 1.493
C11: S10 1.792, H20 1.087, H21 1.087, H22 1.087
O12: S10 1.493

Double bonds: C2=O3, C4=O5, C6=C7, S10=O12

C8 [C@H]: H18, O9, S10 anticlockwise seen from C7
C6=C7 E: C4 and C8 on opposite sides

SMILES: CC(=O)C(=O)/C=C/[C@H](O)[S@@](C)=O

---

Positions:
N1 0.636 -3.423 -1.683
C2 0.258 -2.889 -0.728
C3 -0.223 -2.214 0.465
C4 0.748 -1.762 1.520
C5 0.265 -0.822 0.770
C6 0.111 0.519 0.314
C7 -0.637 0.936 -0.761
C8 -0.573 2.338 -0.954
C9 0.218 2.955 -0.025
S10 0.892 1.846 1.085
H11 -1.232 -2.500 0.742
H12 1.378 -2.106 2.317
H13 -1.195 0.251 -1.380
H14 -1.085 2.864 -1.744
H15 0.439 4.006 0.063

Bonds of each atom but hydrogen, with their lengths:
N1: C2 1.158
C2: N1 1.158, C3 1.453
C3: C2 1.453, C4 1.503, C5 1.506, H11 1.085
C4: C3 1.503, C5 1.296, H12 1.073
C5: C3 1.506, C4 1.296, C6 1.425
C6: C5 1.425, C7 1.374, S10 1.722
C7: C6 1.374, C8 1.417, H13 1.079
C8: C7 1.417, C9 1.367, H14 1.078
C9: C8 1.367, S10 1.708, H15 1.078
S10: C6 1.722, C9 1.708

Double bond: C4=C5
Triple bond: N1#C2
Aromatic bonds: C6:C7, C6:S10, C7:C8, C8:C9, C9:S10

SMILES: N#C[C@H]1C=C1c1cccs1

---

Positions:
C1 -0.068 -1.782 -2.240
C2 -0.208 -1.841 -1.043
C3 -0.380 -1.876 0.412
C4 0.505 -0.894 1.145
C5 0.388 0.432 1.055
O6 1.205 1.243 1.783
C7 -0.631 1.139 0.203
C8 0.046 2.066 -0.779
O9 0.856 2.896 -0.432
H10 0.064 -1.750 -3.292
H11 -0.159 -2.883 0.764
H12 -1.434 -1.703 0.641
H13 1.284 -1.286 1.784
H14 1.276 2.088 1.320
H15 -1.258 1.760 0.849
H16 -1.263 0.433 -0.327
H17 -0.223 1.962 -1.841

Bonds of each atom but hydrogen, with their lengths:
C1: C2 1.207, H10 1.061
C2: C1 1.207, C3 1.466
C3: C2 1.466, C4 1.512, H11 1.089, H12 1.092
C4: C3 1.512, C5 1.334, H13 1.081
C5: C4 1.334, O6 1.362, C7 1.505
O6: C5 1.362, H14 0.966
C7: C5 1.505, C8 1.511, H15 1.094, H16 1.086
C8: C7 1.511, O9 1.211, H17 1.100
O9: C8 1.211

Double bonds: C4=C5, C8=O9
Triple bond: C1#C2

C4=C5 E: C3 and O6 on opposite sides

SMILES: C#CC/C=C(/O)CC=O

---

Positions:
C1 -2.997 -4.308 -1.406
S2 -3.214 -3.109 -0.079
C3 -1.743 -2.196 -0.261
C4 -1.593 -0.937 0.187
C5 -0.336 -0.231 0.115
C6 -0.165 1.023 0.573
C7 1.079 1.788 0.534
C8 1.106 3.089 1.040
C9 2.290 3.815 1.012
N10 3.438 3.346 0.522
C11 3.409 2.100 0.036
C12 2.282 1.295 0.017
H13 -2.078 -4.871 -1.264
H14 -3.842 -4.991 -1.351
H15 -2.994 -3.818 -2.376
H16 -0.909 -2.721 -0.716
H17 -2.438 -0.420 0.628
H18 0.494 -0.764 -0.334
H19 -1.013 1.530 1.021
H20 0.210 3.531 1.454
H21 2.316 4.823 1.405
H22 4.345 1.726 -0.361
H23 2.352 0.299 -0.394

Bonds of each atom but hydrogen, with their lengths:
C1: S2 1.802, H13 1.087, H14 1.088, H15 1.087
S2: C1 1.802, C3 1.741
C3: S2 1.741, C4 1.345, H16 1.085
C4: C3 1.345, C5 1.443, H17 1.084
C5: C4 1.443, C6 1.346, H18 1.084
C6: C5 1.346, C7 1.461, H19 1.085
C7: C6 1.461, C8 1.396, C12 1.399
C8: C7 1.396, C9 1.389, H20 1.081
C9: C8 1.389, N10 1.333, H21 1.082
N10: C9 1.333, C11 1.338
C11: N10 1.338, C12 1.385, H22 1.083
C12: C7 1.399, C11 1.385, H23 1.080

Double bonds: C3=C4, C5=C6
Aromatic bonds: C7:C8, C7:C12, C8:C9, C9:N10, N10:C11, C11:C12

C3=C4 E: S2 and C5 on opposite sides
C5=C6 E: C4 and C7 on opposite sides

SMILES: CS/C=C/C=C/c1ccncc1

---

Positions:
C1 -0.524 -0.354 -5.473
O2 -0.379 -0.719 -4.096
C3 0.684 -0.168 -3.490
O4 1.469 0.567 -4.037
C5 0.776 -0.562 -2.078
C6 0.031 -1.333 -1.270
C7 0.933 -1.123 -0.068
C8 0.329 -0.461 1.136
C9 -0.518 0.640 0.991
C10 -1.054 1.274 2.100
C11 -0.751 0.808 3.377
C12 -1.372 1.474 4.565
F13 -0.733 1.180 5.701
F14 -2.651 1.101 4.728
F15 -1.376 2.808 4.442
C16 0.086 -0.287 3.539
C17 0.622 -0.915 2.420
C18 1.790 -0.206 -1.020
H19 -1.412 -0.870 -5.818
H20 -0.645 0.722 -5.567
H21 0.348 -0.664 -6.040
H22 -0.878 -1.898 -1.409
H23 1.468 -2.024 0.234
H24 -0.756 1.003 -0.001
H25 -1.704 2.130 1.978
H26 0.322 -0.645 4.530
H27 1.278 -1.765 2.548
H28 2.806 -0.551 -1.200
H29 1.806 0.842 -0.724

Bonds of each atom but hydrogen, with their lengths:
C1: O2 1.432, H19 1.083, H20 1.087, H21 1.085
O2: C1 1.432, C3 1.342
C3: O2 1.342, O4 1.207, C5 1.469
O4: C3 1.207
C5: C3 1.469, C6 1.343, C18 1.508
C6: C5 1.343, C7 1.517, H22 1.079
C7: C6 1.517, C8 1.501, C18 1.575, H23 1.091
C8: C7 1.501, C9 1.397, C17 1.393
C9: C8 1.397, C10 1.385, H24 1.083
C10: C9 1.385, C11 1.393, H25 1.082
C11: C10 1.393, C12 1.497, C16 1.388
C12: C11 1.497, F13 1.336, F14 1.342, F15 1.340
F13: C12 1.336
F14: C12 1.342
F15: C12 1.340
C16: C11 1.388, C17 1.391, H26 1.080
C17: C8 1.393, C16 1.391, H27 1.081
C18: C5 1.508, C7 1.575, H28 1.088, H29 1.089

Double bonds: C3=O4, C5=C6
Aromatic bonds: C8:C9, C8:C17, C9:C10, C10:C11, C11:C16, C16:C17

C7 [C@H]: H23, C8, C18 anticlockwise seen from C6

SMILES: COC(=O)C1=C[C@H](c2ccc(C(F)(F)F)cc2)C1

---

Positions:
O1 1.396 1.246 -0.163
C2 1.269 -0.143 -0.452
C3 -0.145 -0.547 -0.077
Si4 -1.411 0.570 -0.934
C5 -0.373 -0.514 1.422
Cl6 0.609 -1.750 2.283
H7 2.311 1.505 -0.283
H8 1.994 -0.726 0.123
H9 1.436 -0.331 -1.516
H10 -0.321 -1.564 -0.437
H11 -1.565 1.853 -0.227
H12 -2.717 -0.122 -0.931
H13 -0.990 0.802 -2.330
H14 -1.406 -0.728 1.682
H15 -0.086 0.447 1.838

Bonds of each atom but hydrogen, with their lengths:
O1: C2 1.424, H7 0.958
C2: O1 1.424, C3 1.518, H8 1.094, H9 1.093
C3: C2 1.518, Si4 1.893, C5 1.517, H10 1.093
Si4: C3 1.893, H11 1.473, H12 1.478, H13 1.476
C5: C3 1.517, Cl6 1.798, H14 1.087, H15 1.086
Cl6: C5 1.798

C3 [C@H]: H10, Si4, C5 anticlockwise seen from C2

SMILES: OC[C@H]([SiH3])CCl